## Conformers (calculated, isolated molecules, atoms numbered as in the SMILES, hydrogens last, ±0.1 kcal/mol)

### O=C(N[C@H]1CCCSC1)[C@H]1CC[C@]2(Cl)CSC[C@]12/C=N\O

conformer	shape	energy above the lowest (kcal/mol)
1	O1-C2-N3-C4 -4°; C2-N3-C4-C5 161°; O1-C2-C10-C11 175°; C17-C18-C19-N20 55°; C19-N20-O21-H42 177°; N3 on C4 equatorial	0.00
2	O1-C2-N3-C4 -6°; C2-N3-C4-C5 -62°; O1-C2-C10-C11 -80°; C17-C18-C19-N20 -66°; C19-N20-O21-H42 -178°; N3 on C4 equatorial	2.16
3	O1-C2-N3-C4 -11°; C2-N3-C4-C5 174°; O1-C2-C10-C11 -14°; C17-C18-C19-N20 -59°; C19-N20-O21-H42 175°; hydrogen bond N3-H···O21 2.03 Å	3.68
4	O1-C2-N3-C4 -9°; C2-N3-C4-C5 -54°; O1-C2-C10-C11 -12°; C17-C18-C19-N20 -60°; C19-N20-O21-H42 175°; hydrogen bond N3-H···O21 2.03 Å	4.41

### O=C(N[C@H]1CCCSC1)[C@H]1CC[C@]2(Cl)CSC[C@@]12/C=N/O

conformer	shape	energy above the lowest (kcal/mol)
1	O1-C2-N3-C4 7°; C2-N3-C4-C5 79°; O1-C2-C10-C11 -168°; C17-C18-C19-N20 143°; C19-N20-O21-H42 178°; N3 on C4 axial	0.00
2	O1-C2-N3-C4 9°; C2-N3-C4-C5 77°; O1-C2-C10-C11 180°; C17-C18-C19-N20 145°; C19-N20-O21-H42 177°; N3 on C4 equatorial	2.48
3	O1-C2-N3-C4 -4°; C2-N3-C4-C5 -63°; O1-C2-C10-C11 -4°; C17-C18-C19-N20 140°; C19-N20-O21-H42 179°; N3 on C4 equatorial	4.01
4	O1-C2-N3-C4 7°; C2-N3-C4-C5 -66°; O1-C2-C10-C11 169°; C17-C18-C19-N20 -133°; C19-N20-O21-H42 -179°; N3 on C4 equatorial	5.34
5	O1-C2-N3-C4 11°; C2-N3-C4-C5 156°; O1-C2-C10-C11 173°; C17-C18-C19-N20 10°; C19-N20-O21-H42 179°; N3 on C4 equatorial	5.48

### O=C(N[C@H]1CCCSC1)[C@H]1CC[C@]2(Cl)CSC[C@@]12/C=N\O

conformer	shape	energy above the lowest (kcal/mol)
1	O1-C2-N3-C4 4°; C2-N3-C4-C5 81°; O1-C2-C10-C11 -2°; C17-C18-C19-N20 70°; C19-N20-O21-H42 180°; N3 on C4 equatorial; hydrogen bond N3-H···O21 2.24 Å	0.00
2	O1-C2-N3-C4 -2°; C2-N3-C4-C5 75°; O1-C2-C10-C11 -7°; C17-C18-C19-N20 69°; C19-N20-O21-H42 -177°; hydrogen bond N3-H···O21 2.13 Å	2.62
3	O1-C2-N3-C4 -5°; C2-N3-C4-C5 158°; O1-C2-C10-C11 0°; C17-C18-C19-N20 159°; C19-N20-O21-H42 -179°; N3 on C4 axial	3.93
4	O1-C2-N3-C4 -6°; C2-N3-C4-C5 163°; O1-C2-C10-C11 -5°; C17-C18-C19-N20 70°; C19-N20-O21-H42 179°; hydrogen bond N3-H···O21 2.24 Å	4.41
5	O1-C2-N3-C4 -2°; C2-N3-C4-C5 169°; O1-C2-C10-C11 -3°; C17-C18-C19-N20 70°; C19-N20-O21-H42 179°; hydrogen bond N3-H···O21 2.22 Å	4.90

### O=C(N[C@H]1CCCSC1)c1cc2c(s1)CCCC2

conformer	shape	energy above the lowest (kcal/mol)
1	O1-C2-N3-C4 6°; C2-N3-C4-C5 78°; O1-C2-C10-C11 1°; N3 on C4 axial	0.00
2	O1-C2-N3-C4 -7°; C2-N3-C4-C5 155°; O1-C2-C10-C11 14°; N3 on C4 axial	1.08
3	O1-C2-N3-C4 -10°; C2-N3-C4-C5 145°; O1-C2-C10-C11 -168°; N3 on C4 axial	1.17
4	O1-C2-N3-C4 5°; C2-N3-C4-C5 85°; O1-C2-C10-C11 -6°; N3 on C4 equatorial	1.87
5	O1-C2-N3-C4 -145°; C2-N3-C4-C5 54°; O1-C2-C10-C11 -146°; N3 on C4 axial	5.57

### O=C(N[C@H]1CCCSC1)c1ccccc1OCC1CCCCCC1

conformer	shape	energy above the lowest (kcal/mol)
1	O1-C2-N3-C4 -2°; C2-N3-C4-C5 161°; O1-C2-C10-C11 -6°; C14-C15-O16-C17 0°; C15-O16-C17-C18 -178°; N3 on C4 equatorial	0.00
2	O1-C2-N3-C4 -3°; C2-N3-C4-C5 162°; O1-C2-C10-C11 -9°; C14-C15-O16-C17 34°; C15-O16-C17-C18 62°; N3 on C4 equatorial	1.20
3	O1-C2-N3-C4 1°; C2-N3-C4-C5 159°; O1-C2-C10-C11 -11°; C14-C15-O16-C17 72°; C15-O16-C17-C18 -169°; N3 on C4 equatorial	4.84
4	O1-C2-N3-C4 -1°; C2-N3-C4-C5 -64°; O1-C2-C10-C11 -1°; C14-C15-O16-C17 -4°; C15-O16-C17-C18 -177°; N3 on C4 equatorial	5.05
5	O1-C2-N3-C4 9°; C2-N3-C4-C5 75°; O1-C2-C10-C11 5°; C14-C15-O16-C17 -32°; C15-O16-C17-C18 -63°	5.21

### O=C(N[C@H]1CCCSC1)c1nnc[nH]1

conformer	shape	energy above the lowest (kcal/mol)
1	O1-C2-N3-C4 4°; C2-N3-C4-C5 81°; O1-C2-C10-N11 -178°; N3 on C4 axial	0.00
2	O1-C2-N3-C4 -2°; C2-N3-C4-C5 158°; O1-C2-C10-N11 179°; N3 on C4 equatorial	0.53
3	O1-C2-N3-C4 -1°; C2-N3-C4-C5 -63°; O1-C2-C10-N11 179°; N3 on C4 equatorial	1.81
4	O1-C2-N3-C4 177°; C2-N3-C4-C5 157°; O1-C2-C10-N11 -177°; N3 on C4 equatorial	4.98
5	O1-C2-N3-C4 -4°; C2-N3-C4-C5 155°; O1-C2-C10-N11 178°	5.51